Isomers, calculated (isolated molecules, 298.15 K)

**C6H7N3OS (±0.5 kcal/mol)**

| isomer | relative enthalpy (kcal/mol) |
| --- | --- |
| N#CCCOCc1cnsn1 | 37.9 |
| C=Cc1nc(SC)nnc1O | 48.7 |
| CSc1ccc(C(N)=O)nn1 | 22.6 |
| CSc1ncnnc1C(C)=O | 43.1 |
| CSc1ncc(C(N)=O)cn1 | 5.7 |
| O=C(NCS)c1cncnc1 | 14.3 |
| C=Cc1n[nH]nc1SC(C)=O | 45.7 |
| CC(=O)Nc1nccc(S)n1 | 0.0 |

**C14H20FN3OS (±0.9 kcal/mol)**

| isomer | relative enthalpy (kcal/mol) |
| --- | --- |
| O=C(N[C@H]1C[C@@H](F)CCCS1)n1cnc2c1CCCC2 | 0.0 |
| CN[C@H]1N[C@H]2CSCC[C@@H]2C[C@H]1Oc1ccncc1F | 30.3 |
| C[C@H]1C[C@@H]2[C@H](CC[C@H](NO)N2C#N)C[C@H]1SCC#CF | 115.4 |

**C8H18N2 (±0.5 kcal/mol)**

| isomer | relative enthalpy (kcal/mol) |
| --- | --- |
| CN(C)[C@H]1CCC[C@@H](N)C1 | 0.0 |
| CN(C)[C@H]1CCCCCN1 | 9.7 |
| CC(C)(C)C/C=N/CCN | 2.3 |
| C=C(C)C[C@H](CN)N(C)C | 18.5 |
| CN(C)[C@H]1CC[C@H](CN)C1 | 5.5 |
| C[C@H]1CCC[C@H](NN)CC1 | 14.5 |

**C11H6F6O (±0.8 kcal/mol)**

| isomer | relative enthalpy (kcal/mol) |
| --- | --- |
| FC(F)(F)O[C@H]1C=C1c1ccc(C(F)(F)F)cc1 | 8.9 |
| FC(F)(F)OC=C=Cc1ccc(C(F)(F)F)cc1 | 0.0 |

**C7H10ClNO2 (±0.2 kcal/mol)**

| isomer | relative enthalpy (kcal/mol) |
| --- | --- |
| C=C[C@H](N/C=C\Cl)OC(C)=O | 0.0 |
| C=C[C@H](N/C=C/Cl)OC(C)=O | 3.4 |

**C8H12N2OS (±0.5 kcal/mol)**

| isomer | relative enthalpy (kcal/mol) |
| --- | --- |
| C[S@](=O)C[C@H](N)c1ccncc1 | 30.6 |
| CC(=O)N[C@H](N)Cc1cccs1 | 0.0 |